Reaction enthalpies from bond strengths (calculated, gas phase, 298.15 K, bond dissociation enthalpies in kJ/mol, machine-learned potential, ±3 kJ/mol)

COc1c(CO)cccc1C(F)F + O → OCO + COc1ccccc1C(F)F
Broken: C-C in COc1c(CO)cccc1C(F)F 408, O-H in O 496
Formed: C-O in OCO 413, C-H in COc1ccccc1C(F)F 472
ΔH = 904 - 885 = 19 kJ/mol

CC(C)(C)CNC(=O)Cc1ccccc1 + Cl → O=C(Cl)Cc1ccccc1 + CC(C)(C)CN
Broken: C-N in CC(C)(C)CNC(=O)Cc1ccccc1 413, Cl-H in Cl 431
Formed: C-Cl in O=C(Cl)Cc1ccccc1 352, N-H in CC(C)(C)CN 414
ΔH = 844 - 766 = 78 kJ/mol